# Calculated enthalpies of isomers (gas phase, 298.15 K)

## C7H9F3O4 (±0.01 eV)

isomer	enthalpy above the lowest of these (eV)
CC(=O)O[C@H](COC(F)(F)F)[C@H]1CO1	0.026
CC(=O)O[C@H](COC(F)(F)F)[C@@H]1CO1	0.000

## C14H15N5O3S (±0.04 eV)

isomer	enthalpy above the lowest of these (eV)
C#C[C@](C)(NC(=O)Nc1ccccn1)Oc1snc(N)c1OC	0.334
O=C(Oc1nnnc2cnccc12)N1CSC[C@H]2CCCO[C@H]21	0.043
CC(=O)c1cc(SCCNc2cnnc(C=O)c2C(C)=O)n[nH]1	0.000

## C17H24 (±0.012 eV)

isomer	enthalpy above the lowest of these (eV)
c1ccc(CCC[C@H]2CC[C@H]3CC[C@@H]3C2)cc1	0.306
c1ccc(CCC[C@H]2CC[C@@H]3CC[C@H]3C2)cc1	0.216
c1ccc(CCC[C@H]2CC[C@H]3CC[C@H]3C2)cc1	0.109
c1ccc(CCC[C@H]2CC[C@@H]3CC[C@@H]3C2)cc1	0.000

## C2H2FN (±0.009 eV)

isomer	enthalpy above the lowest of these (eV)
F[C@H]1C=N1	1.415
[C-]#[N+]CF	0.815
N#CCF	0.000

## C12H13ClO3S (±0.012 eV)

isomer	enthalpy above the lowest of these (eV)
C=C(CO/C=C/c1ccc(Cl)cc1)S(C)(=O)=O	0.054
C=C(CO/C=C\c1ccc(Cl)cc1)S(C)(=O)=O	0.000

## C10H13NOS (±0.02 eV)

isomer	enthalpy above the lowest of these (eV)
c1ccc(NC[C@H]2CSCO2)cc1	1.057
CSCNC(=O)c1cccc(C)c1	0.000

## C6H7NO2Si (±0.009 eV)

isomer	enthalpy above the lowest of these (eV)
C#C[C@H]1C(=O)NC(=O)[C@H]1[SiH3]	0.005
C#C[C@H]1C(=O)NC(=O)[C@@H]1[SiH3]	0.000

## C6H8F3NO3 (±0.02 eV)

isomer	enthalpy above the lowest of these (eV)
N=C(C[C@H]1CO1)OCOC(F)(F)F	2.811
COC(=O)CC(=N)OCC(F)(F)F	1.318
NCCC(=O)OC(=O)CC(F)(F)F	0.853
CC(=O)NCC(=O)OCC(F)(F)F	0.569
O=C(O)CCNC(=O)CC(F)(F)F	0.000